## Geometry, calculated (gas phase, Å, at the energy minimum)

### COc1cccc(C#C[C@H]2CCCCC[C@@H]3CCCCCC[C@H]32)c1, C23H32O

56
COc1cccc(C#C[C@H]2CCCCC[C@@H]3CCCCCC[C@H]32)c1
O 2.8173 3.1451 -4.2831
C -0.7960 1.4617 -3.1414
H 1.3432 -3.4465 1.2961
C -0.5627 -0.1889 1.7421
C 1.6779 -0.7552 2.9209
H 0.5513 3.9223 -5.0644
H -4.1494 0.3697 -0.4672
C 0.8951 0.2090 2.0190
H 3.2160 -2.2526 2.8185
H 1.4082 0.3131 1.0636
H -0.8644 0.4207 0.8912
C -2.9772 -1.3436 -0.0067
H -4.2236 -0.3523 2.1213
C 1.6691 2.5475 -3.8697
C -0.7318 -1.6586 1.3303
H -2.2514 1.9751 2.0718
H -2.2155 -3.1218 0.8884
H -2.5005 0.7763 -0.1028
H -1.8498 -0.7246 3.4308
C 2.6940 -1.8345 0.7758
C -3.7506 0.5087 1.6398
C 1.6233 1.4718 -2.9916
H 3.7171 -0.6817 2.2419
H -0.4258 -2.9235 -0.3469
H 1.7775 -3.3553 -0.3955
H 2.5207 1.0397 -2.5778
C 0.4870 3.0846 -4.3853
H 4.0689 2.7074 -2.6868
H 4.1632 1.5809 -4.0630
C -2.1985 -2.0492 1.1024
H 1.0169 -1.5421 3.2864
H -3.1382 1.4167 3.4717
H -1.6439 2.9588 -4.4207
H -0.8932 0.7066 3.6780
C 0.2605 -1.0645 -0.8955
H -0.4054 -2.2785 2.1712
H 4.8192 3.2258 -4.2120
H -2.7443 -1.9355 2.0397
H -3.9181 -1.8899 -0.1156
H -4.5277 1.2730 1.5770
H -1.7461 1.0366 -2.8519
C 4.0297 2.6246 -3.7742
C -0.7319 2.5399 -4.0195
C -1.4825 0.1735 2.9284
H 2.0318 -0.2395 3.8144
H 0.8821 1.2106 2.4531
C 0.3833 0.9267 -2.6247
C -2.6575 1.0778 2.5504
H -2.4520 -1.4513 -0.9588
C 2.8871 -1.3929 2.2287
C -3.3261 0.1359 0.2110
H 3.6018 -2.3682 0.4865
C 0.1370 -2.1096 0.1217
C 1.5055 -2.7481 0.4698
C 0.3338 -0.1649 -1.7018
H 2.6455 -0.9670 0.1150

Rotational constants (GHz): 0.308, 0.150, 0.120

### COc1cccc(C#C[C@H]2CCCCC[C@@H]3CCCCCC[C@@H]32)c1, C23H32O

56
COc1cccc(C#C[C@H]2CCCCC[C@@H]3CCCCCC[C@@H]32)c1
H 1.3405 -6.5814 1.6501
H -1.9366 -3.5353 -0.4471
C -1.2348 4.3836 -0.6447
C -0.8367 3.2728 0.3238
H 0.1030 1.6295 -2.7811
H -1.7451 4.7365 -2.6834
C -0.1922 -3.6888 0.7844
H 2.6184 -0.2915 1.0010
C -1.3292 -5.5908 -0.1763
H 1.7304 4.2409 0.3851
C -0.8859 1.3677 -2.3921
H -0.1805 4.0056 -2.5014
C 2.6309 0.3403 1.8930
H 1.4421 3.2586 1.7846
C -1.8071 2.6027 -2.4576
C 1.1921 0.6027 2.3606
H 0.9478 -0.0702 3.1829
C 0.6234 -5.9165 1.1898
C -0.0358 -1.0707 1.0947
C -3.2652 -5.3583 -1.5127
H 1.2965 0.6608 -0.4794
H -2.6924 2.4232 -1.8391
C -0.0969 -2.2721 0.9618
H 3.1471 -0.2430 2.6572
H -0.8354 0.7590 1.6750
C 0.1140 0.3785 1.2819
H -0.5814 5.2493 -0.5101
H 1.1034 1.6108 2.7609
H 3.0224 1.9765 -0.4420
C 3.0231 2.5211 0.5065
H -2.2433 4.7189 -0.3909
C 3.4671 1.5933 1.6374
C 0.7360 -4.5418 1.3788
H 4.4944 1.2801 1.4369
C 0.3589 1.0605 -0.0817
C -0.3985 -6.4449 0.4200
H -0.5973 -0.4310 -1.2647
C 0.4852 2.5888 -0.0513
O -2.2977 -6.1972 -0.9128
H 1.5322 -4.1277 1.9794
H -0.4999 -7.5096 0.2676
C -1.2308 -4.2165 0.0013
H -1.7245 0.6717 -0.5403
H -1.6433 2.5386 0.3470
C -0.7583 0.6262 -1.0534
H -3.9461 -6.0174 -2.0402
H -2.1719 2.6615 -3.4848
H 0.6957 2.8367 -1.0936
H 3.7901 3.2909 0.4048
H -1.2940 0.6454 -3.1017
C -1.2042 3.9732 -2.1207
H 3.5025 2.1773 2.5628
H -2.8050 -4.6673 -2.2210
C 1.6634 3.2017 0.7183
H -3.8160 -4.7914 -0.7603
H -0.7744 3.6784 1.3368

Rotational constants (GHz): 0.359, 0.113, 0.091

### CSc1cccc(/C=C\N(C)C)c1, C11H15NS

28
CSc1cccc(/C=C\N(C)C)c1
H -1.6823 3.4972 -0.6521
H 0.5342 -0.6024 -2.7444
H 1.4283 0.8132 0.0734
H 0.6807 -3.6270 2.7640
C 0.5366 -3.2661 0.6624
H -0.4788 -0.3334 -0.7264
H -0.0728 -1.3590 3.3983
C -0.2074 -1.0603 0.0238
C 1.1755 1.7966 -0.3093
C 0.4327 -2.9068 1.9968
H 0.8672 -4.2581 0.3851
H -0.0615 -1.7246 -3.9805
H 1.7631 2.5462 0.2354
C -0.6039 3.3632 -0.6867
N -0.2541 2.0487 -0.1787
H -1.1616 -1.1523 -2.7148
C -0.1356 -1.4383 -2.9343
H -0.1277 4.1703 -0.1131
C -0.7967 1.7916 1.0876
C -0.7756 0.6367 1.7802
C -0.2991 -0.6871 1.3729
C 0.0118 -1.6304 2.3545
H -1.2991 2.6377 1.5477
H -0.2826 3.4448 -1.7232
H 1.4512 1.8402 -1.3626
S 0.3514 -2.8906 -1.9979
C 0.2063 -2.3388 -0.3330
H -1.2000 0.6889 2.7749

Rotational constants (GHz): 0.936, 0.502, 0.350

### OCO[SiH2]c1ccc(Cl)cc1, C7H9ClO2Si

20
OCO[SiH2]c1ccc(Cl)cc1
Si 1.6703 -0.7960 0.7168
H -0.2433 1.0655 2.0289
C -1.8460 -1.5020 -1.3687
C -0.7294 -1.6392 -0.5514
H 2.8465 -0.1793 0.0751
C 0.7940 1.1093 2.3585
H 0.8447 1.3631 3.4161
H 1.9151 -2.2255 0.9664
H 2.2790 2.2580 1.9070
Cl -3.4308 -0.1153 -3.0546
O 1.3971 2.0954 1.5633
H -2.5483 -2.3121 -1.4975
C 0.1885 -0.5952 -0.3858
H 0.6337 1.4353 -0.9517
O 1.4116 -0.1398 2.2097
C -2.0488 -0.2984 -2.0292
H -0.5731 -2.5806 -0.0400
C -1.1636 0.7623 -1.8857
C -0.0517 0.6055 -1.0677
H -1.3455 1.6891 -2.4094

Rotational constants (GHz): 1.976, 0.380, 0.344

### O=C(CB(O)O)/N=C/c1ccc([N+](=O)[O-])cc1, C9H9BN2O5

26
O=C(CB(O)O)/N=C/c1ccc([N+](=O)[O-])cc1
H 0.3133 4.5460 -1.2642
C -0.1272 3.6399 -0.8804
H 2.5737 -3.7823 1.6242
H 1.8182 0.1239 -0.5113
H -1.7980 0.4312 0.5188
O -1.6576 5.8603 -1.0455
C -0.0077 1.3065 -0.2651
N 0.3117 -0.9884 0.3575
H 1.6314 2.4314 -1.0766
H -3.1149 2.5568 0.3243
C -1.4517 3.6351 -0.4779
O 2.1599 -4.6570 1.6106
O -3.3913 4.8537 -0.2226
C -2.0799 2.5033 0.0272
C -1.3478 1.3335 0.1321
H 1.1277 -3.4946 -1.0583
O 0.3603 -5.7879 0.6016
H 0.7049 -6.5141 1.1261
C 0.7885 0.0806 -0.1476
N -2.2271 4.8799 -0.5908
B 1.0965 -4.6576 0.7743
O 2.2656 -1.9699 1.0349
H -0.4021 -3.3262 -0.2313
C 0.6715 -3.3783 -0.0681
C 1.1883 -2.0837 0.4798
C 0.5939 2.4580 -0.7718

Rotational constants (GHz): 1.871, 0.134, 0.128